Bond dissociation enthalpies, calculated (isolated molecules, 298.15 K, some bonds left out, from a machine-learned potential, ±2 kJ/mol)

NCCOCCN:

{"bond": "N-H", "radicals_formed": "[NH]CCOCCN + [H]", "bond_dissociation_enthalpy_kj_per_mol": 421}
{"bond": "C-H", "radicals_formed": "NC[CH]OCCN + [H]", "bond_dissociation_enthalpy_kj_per_mol": 400}
{"bond": "C-H", "radicals_formed": "N[CH]COCCN + [H]", "bond_dissociation_enthalpy_kj_per_mol": 386}
{"bond": "C-O", "radicals_formed": "[CH2]CN + NCC[O]", "bond_dissociation_enthalpy_kj_per_mol": 364}
{"bond": "C-N", "radicals_formed": "[NH2] + [CH2]COCCN", "bond_dissociation_enthalpy_kj_per_mol": 364}
{"bond": "C-C", "radicals_formed": "[CH2]N + [CH2]OCCN", "bond_dissociation_enthalpy_kj_per_mol": 336}

O=CC(O)C(O)C(F)F:

{"bond": "C-F", "radicals_formed": "O=CC(O)C(O)[CH]F + [F]", "bond_dissociation_enthalpy_kj_per_mol": 507}
{"bond": "O-H", "radicals_formed": "[O]C(C(F)F)C(O)C=O + [H]", "bond_dissociation_enthalpy_kj_per_mol": 460}
{"bond": "O-H", "radicals_formed": "[O]C(C=O)C(O)C(F)F + [H]", "bond_dissociation_enthalpy_kj_per_mol": 459}
{"bond": "C-H", "radicals_formed": "O=CC(O)C(O)[C](F)F + [H]", "bond_dissociation_enthalpy_kj_per_mol": 430}
{"bond": "C-O", "radicals_formed": "O=CC(O)[CH]C(F)F + [OH]", "bond_dissociation_enthalpy_kj_per_mol": 407}
{"bond": "C-H", "radicals_formed": "O=CC(O)[C](O)C(F)F + [H]", "bond_dissociation_enthalpy_kj_per_mol": 393}
{"bond": "C-H", "radicals_formed": "O=[C]C(O)C(O)C(F)F + [H]", "bond_dissociation_enthalpy_kj_per_mol": 387}
{"bond": "C-C", "radicals_formed": "O=CC(O)[CH]O + F[CH]F", "bond_dissociation_enthalpy_kj_per_mol": 374}
{"bond": "C-O", "radicals_formed": "O=C[CH]C(O)C(F)F + [OH]", "bond_dissociation_enthalpy_kj_per_mol": 371}
{"bond": "C-H", "radicals_formed": "O=C[C](O)C(O)C(F)F + [H]", "bond_dissociation_enthalpy_kj_per_mol": 340}
{"bond": "C-C", "radicals_formed": "[CH]=O + O[CH]C(O)C(F)F", "bond_dissociation_enthalpy_kj_per_mol": 334}
{"bond": "C-C", "radicals_formed": "O=C[CH]O + O[CH]C(F)F", "bond_dissociation_enthalpy_kj_per_mol": 287}

SCc1ccccc1:

{"bond": "C-H", "radicals_formed": "SCc1cc[c]cc1 + [H]", "bond_dissociation_enthalpy_kj_per_mol": 473}
{"bond": "C-H", "radicals_formed": "SCc1[c]cccc1 + [H]", "bond_dissociation_enthalpy_kj_per_mol": 472}
{"bond": "C-H", "radicals_formed": "SCc1c[c]ccc1 + [H]", "bond_dissociation_enthalpy_kj_per_mol": 471}
{"bond": "C-C", "radicals_formed": "[CH2]S + [c]1ccccc1", "bond_dissociation_enthalpy_kj_per_mol": 403}
{"bond": "S-H", "radicals_formed": "[S]Cc1ccccc1 + [H]", "bond_dissociation_enthalpy_kj_per_mol": 366}
{"bond": "C-H", "radicals_formed": "S[CH]c1ccccc1 + [H]", "bond_dissociation_enthalpy_kj_per_mol": 351}
{"bond": "C-S", "radicals_formed": "[SH] + [CH2]c1ccccc1", "bond_dissociation_enthalpy_kj_per_mol": 261}

C=CC(O)C(C)=O:

{"bond": "C-H", "radicals_formed": "[CH]=CC(O)C(C)=O + [H]", "bond_dissociation_enthalpy_kj_per_mol": 466}
{"bond": "C-H", "radicals_formed": "C=[C]C(O)C(C)=O + [H]", "bond_dissociation_enthalpy_kj_per_mol": 458}
{"bond": "O-H", "radicals_formed": "C=CC([O])C(C)=O + [H]", "bond_dissociation_enthalpy_kj_per_mol": 449}
{"bond": "C-H", "radicals_formed": "[CH2]C(=O)C(O)C=C + [H]", "bond_dissociation_enthalpy_kj_per_mol": 403}
{"bond": "C-C", "radicals_formed": "[CH]=C + CC(=O)[CH]O", "bond_dissociation_enthalpy_kj_per_mol": 343}
{"bond": "C-O", "radicals_formed": "C=C[CH]C(C)=O + [OH]", "bond_dissociation_enthalpy_kj_per_mol": 325}
{"bond": "C-H", "radicals_formed": "C=C[C](O)C(C)=O + [H]", "bond_dissociation_enthalpy_kj_per_mol": 293}
{"bond": "C-C", "radicals_formed": "C=C[CH]O + C[C]=O", "bond_dissociation_enthalpy_kj_per_mol": 276}

CC(CCO)CCCN:

{"bond": "O-H", "radicals_formed": "CC(CC[O])CCCN + [H]", "bond_dissociation_enthalpy_kj_per_mol": 441}
{"bond": "C-H", "radicals_formed": "[CH2]C(CCO)CCCN + [H]", "bond_dissociation_enthalpy_kj_per_mol": 426}
{"bond": "N-H", "radicals_formed": "CC(CCO)CCC[NH] + [H]", "bond_dissociation_enthalpy_kj_per_mol": 419}
{"bond": "C-H", "radicals_formed": "CC([CH]CO)CCCN + [H]", "bond_dissociation_enthalpy_kj_per_mol": 415}
{"bond": "C-H", "radicals_formed": "CC([CH]CCN)CCO + [H]", "bond_dissociation_enthalpy_kj_per_mol": 408}
{"bond": "C-H", "radicals_formed": "C[C](CCO)CCCN + [H]", "bond_dissociation_enthalpy_kj_per_mol": 402}
{"bond": "C-H", "radicals_formed": "CC(C[CH]CN)CCO + [H]", "bond_dissociation_enthalpy_kj_per_mol": 401}
{"bond": "C-H", "radicals_formed": "CC(C[CH]O)CCCN + [H]", "bond_dissociation_enthalpy_kj_per_mol": 396}
{"bond": "C-O", "radicals_formed": "[CH2]CC(C)CCCN + [OH]", "bond_dissociation_enthalpy_kj_per_mol": 393}
{"bond": "C-H", "radicals_formed": "CC(CCO)CC[CH]N + [H]", "bond_dissociation_enthalpy_kj_per_mol": 387}
{"bond": "C-C", "radicals_formed": "[CH2]C(C)CCO + [CH2]CN", "bond_dissociation_enthalpy_kj_per_mol": 371}
{"bond": "C-C", "radicals_formed": "C[CH]CCCN + [CH2]CO", "bond_dissociation_enthalpy_kj_per_mol": 366}
{"bond": "C-C", "radicals_formed": "C[CH]CCO + [CH2]CCN", "bond_dissociation_enthalpy_kj_per_mol": 363}
{"bond": "C-C", "radicals_formed": "[CH2]C(C)CCCN + [CH2]O", "bond_dissociation_enthalpy_kj_per_mol": 361}
{"bond": "C-N", "radicals_formed": "[CH2]CCC(C)CCO + [NH2]", "bond_dissociation_enthalpy_kj_per_mol": 361}
{"bond": "C-C", "radicals_formed": "[CH3] + NCCC[CH]CCO", "bond_dissociation_enthalpy_kj_per_mol": 349}
{"bond": "C-C", "radicals_formed": "[CH2]CC(C)CCO + [CH2]N", "bond_dissociation_enthalpy_kj_per_mol": 341}

CC(C)(C)CCCC#N:

{"bond": "C-C", "radicals_formed": "[CH2]CCC(C)(C)C + [C]#N", "bond_dissociation_enthalpy_kj_per_mol": 509}
{"bond": "C-H", "radicals_formed": "[CH2]C(C)(C)CCCC#N + [H]", "bond_dissociation_enthalpy_kj_per_mol": 429}
{"bond": "C-H", "radicals_formed": "CC(C)(C)C[CH]CC#N + [H]", "bond_dissociation_enthalpy_kj_per_mol": 418}
{"bond": "C-H", "radicals_formed": "CC(C)(C)[CH]CCC#N + [H]", "bond_dissociation_enthalpy_kj_per_mol": 417}
{"bond": "C-H", "radicals_formed": "CC(C)(C)CC[CH]C#N + [H]", "bond_dissociation_enthalpy_kj_per_mol": 390}
{"bond": "C-C", "radicals_formed": "[CH2]C(C)(C)C + [CH2]CC#N", "bond_dissociation_enthalpy_kj_per_mol": 379}
{"bond": "C-C", "radicals_formed": "[CH3] + C[C](C)CCCC#N", "bond_dissociation_enthalpy_kj_per_mol": 363}
{"bond": "C-C", "radicals_formed": "C[C](C)C + [CH2]CCC#N", "bond_dissociation_enthalpy_kj_per_mol": 361}
{"bond": "C-C", "radicals_formed": "[CH2]CC(C)(C)C + [CH2]C#N", "bond_dissociation_enthalpy_kj_per_mol": 347}

CC(C)(C)COCCN:

{"bond": "C-H", "radicals_formed": "[CH2]C(C)(C)COCCN + [H]", "bond_dissociation_enthalpy_kj_per_mol": 429}
{"bond": "N-H", "radicals_formed": "CC(C)(C)COCC[NH] + [H]", "bond_dissociation_enthalpy_kj_per_mol": 421}
{"bond": "C-H", "radicals_formed": "CC(C)(C)[CH]OCCN + [H]", "bond_dissociation_enthalpy_kj_per_mol": 402}
{"bond": "C-H", "radicals_formed": "CC(C)(C)CO[CH]CN + [H]", "bond_dissociation_enthalpy_kj_per_mol": 399}
{"bond": "C-H", "radicals_formed": "CC(C)(C)COC[CH]N + [H]", "bond_dissociation_enthalpy_kj_per_mol": 384}
{"bond": "C-C", "radicals_formed": "[CH3] + C[C](C)COCCN", "bond_dissociation_enthalpy_kj_per_mol": 371}
{"bond": "C-O", "radicals_formed": "[CH2]C(C)(C)C + NCC[O]", "bond_dissociation_enthalpy_kj_per_mol": 366}
{"bond": "C-N", "radicals_formed": "[CH2]COCC(C)(C)C + [NH2]", "bond_dissociation_enthalpy_kj_per_mol": 365}
{"bond": "C-O", "radicals_formed": "CC(C)(C)C[O] + [CH2]CN", "bond_dissociation_enthalpy_kj_per_mol": 362}
{"bond": "C-C", "radicals_formed": "C[C](C)C + [CH2]OCCN", "bond_dissociation_enthalpy_kj_per_mol": 355}
{"bond": "C-C", "radicals_formed": "[CH2]OCC(C)(C)C + [CH2]N", "bond_dissociation_enthalpy_kj_per_mol": 336}

FC(F)(F)OCCl:

{"bond": "C-F", "radicals_formed": "[F] + F[C](F)OCCl", "bond_dissociation_enthalpy_kj_per_mol": 531}
{"bond": "C-O", "radicals_formed": "F[C](F)F + [O]CCl", "bond_dissociation_enthalpy_kj_per_mol": 417}
{"bond": "C-H", "radicals_formed": "FC(F)(F)O[CH]Cl + [H]", "bond_dissociation_enthalpy_kj_per_mol": 414}
{"bond": "C-O", "radicals_formed": "[O]C(F)(F)F + [CH2]Cl", "bond_dissociation_enthalpy_kj_per_mol": 393}
{"bond": "C-Cl", "radicals_formed": "[CH2]OC(F)(F)F + [Cl]", "bond_dissociation_enthalpy_kj_per_mol": 343}